## Conformers of C=C[C@]1([C@@H](O)[C@H]2CC[C@H](Cl)OC2)CNCS1 (calculated, isolated molecules, atoms numbered as in the SMILES, hydrogens last, ±0.1 kcal/mol)

| conformer | shape | relative energy (kcal/mol) |
| --- | --- | --- |
| 1 | C1-C2-C3-C4 -135°; C2-C3-C4-O5 -62°; C3-C4-O5-H21 110°; C3-C4-C6-C7 154°; C4 on C6 axial; Cl10 on C9 axial; hydrogen bond O5-H···O11 1.93 Å | 0.00 |
| 2 | C1-C2-C3-C4 -135°; C2-C3-C4-O5 -58°; C3-C4-O5-H21 124°; C3-C4-C6-C7 161°; hydrogen bond O5-H···O11 2.04 Å | 2.88 |
| 3 | C1-C2-C3-C4 128°; C2-C3-C4-O5 165°; C3-C4-O5-H21 -48°; C3-C4-C6-C7 59° | 3.78 |
| 4 | C1-C2-C3-C4 -135°; C2-C3-C4-O5 -59°; C3-C4-O5-H21 -70°; C3-C4-C6-C7 151°; C4 on C6 axial; Cl10 on C9 axial | 4.17 |
| 5 | C1-C2-C3-C4 -115°; C2-C3-C4-O5 -180°; C3-C4-O5-H21 -52°; C3-C4-C6-C7 159° | 4.63 |